Conformers (computed, isolated molecules, atoms numbered as in the SMILES, hydrogens last, machine-learned potential, ±0.4 kJ/mol)

Cc1conc1C#C[C@@]1(CCO)CC[C@@H](C(F)F)CC1:

conformer,shape,ΔE (kJ/mol)
1,C8-C9-C10-C11 53°; C9-C10-C11-O12 72°; C10-C11-O12-H29 -180°; C14-C15-C16-F17 -177°; C8 on C9 axial; C10 on C9 equatorial; C16 on C15 equatorial,0.00
2,C8-C9-C10-C11 -60°; C9-C10-C11-O12 176°; C10-C11-O12-H29 -179°; C14-C15-C16-F17 -59°; C8 on C9 axial; C10 on C9 equatorial; C16 on C15 equatorial,2.85
3,C8-C9-C10-C11 -162°; C9-C10-C11-O12 -60°; C10-C11-O12-H29 -173°; C14-C15-C16-F17 60°; C8 on C9 axial; C10 on C9 equatorial; C16 on C15 equatorial,6.57
4,C8-C9-C10-C11 -58°; C9-C10-C11-O12 175°; C10-C11-O12-H29 68°; C14-C15-C16-F17 -177°; C8 on C9 axial; C10 on C9 equatorial; C16 on C15 equatorial,7.92
5,C8-C9-C10-C11 77°; C9-C10-C11-O12 -60°; C10-C11-O12-H29 -179°; C14-C15-C16-F17 58°; C8 on C9 axial; C10 on C9 equatorial; C16 on C15 equatorial,11.20

CC(=O)NCC(=O)NCN:

conformer,shape,ΔE (kJ/mol)
1,C1-C2-N4-C5 179°; C2-N4-C5-C6 82°; N4-C5-C6-O7 118°; C5-C6-N8-C9 -180°; C6-N8-C9-N10 69°; hydrogen bond N8-H···O3 2.01 Å,0.00
2,C1-C2-N4-C5 178°; C2-N4-C5-C6 83°; N4-C5-C6-O7 106°; C5-C6-N8-C9 175°; C6-N8-C9-N10 -67°; hydrogen bond N8-H···O3 2.05 Å,0.08
3,C1-C2-N4-C5 -179°; C2-N4-C5-C6 -82°; N4-C5-C6-O7 -108°; C5-C6-N8-C9 -175°; C6-N8-C9-N10 66°; hydrogen bond N8-H···O3 2.04 Å,1.52
4,C1-C2-N4-C5 -178°; C2-N4-C5-C6 82°; N4-C5-C6-O7 103°; C5-C6-N8-C9 170°; C6-N8-C9-N10 -69°; hydrogen bond N8-H···O3 2.04 Å,5.61
5,C1-C2-N4-C5 -179°; C2-N4-C5-C6 177°; N4-C5-C6-O7 -2°; C5-C6-N8-C9 172°; C6-N8-C9-N10 -75°,9.74

c1ccc(Oc2ccc3c(c2)ncc2ccccc23)cc1:

conformer,shape,ΔE (kJ/mol)
1,C3-C4-O5-C6 -77°; C4-O5-C6-C7 170°,0.00
2,C3-C4-O5-C6 -49°; C4-O5-C6-C7 156°,0.52
3,C3-C4-O5-C6 145°; C4-O5-C6-C7 -45°,1.46
4,C3-C4-O5-C6 33°; C4-O5-C6-C7 48°,1.51
5,C3-C4-O5-C6 -25°; C4-O5-C6-C7 -59°,1.74

C=CCC/C(O)=C\C(C)(C)C:

conformer,shape,ΔE (kJ/mol)
1,C1-C2-C3-C4 116°; C2-C3-C4-C5 178°; C3-C4-C5-O6 -71°; C4-C5-O6-H19 177°; C5-C7-C8-C9 -56°,0.00
2,C1-C2-C3-C4 121°; C2-C3-C4-C5 63°; C3-C4-C5-O6 57°; C4-C5-O6-H19 179°; C5-C7-C8-C9 -180°,0.92
3,C1-C2-C3-C4 -116°; C2-C3-C4-C5 -178°; C3-C4-C5-O6 -69°; C4-C5-O6-H19 177°; C5-C7-C8-C9 -175°,1.09
4,C1-C2-C3-C4 -112°; C2-C3-C4-C5 64°; C3-C4-C5-O6 56°; C4-C5-O6-H19 -180°; C5-C7-C8-C9 180°,2.08
5,C1-C2-C3-C4 117°; C2-C3-C4-C5 175°; C3-C4-C5-O6 -84°; C4-C5-O6-H19 175°; C5-C7-C8-C9 -109°,3.93

C=C[C@H](O/C=C/C1CC1)c1ccc([N+](=O)[O-])cc1:

conformer,shape,ΔE (kJ/mol)
1,C1-C2-C3-O4 -125°; C2-C3-O4-C5 166°; C3-O4-C5-C6 4°; C5-C6-C7-C8 147°; C2-C3-C10-C11 96°,0.00
2,C1-C2-C3-O4 1°; C2-C3-O4-C5 166°; C3-O4-C5-C6 4°; C5-C6-C7-C8 -143°; C2-C3-C10-C11 88°,0.04
3,C1-C2-C3-O4 128°; C2-C3-O4-C5 163°; C3-O4-C5-C6 3°; C5-C6-C7-C8 -31°; C2-C3-C10-C11 -92°,1.75
4,C1-C2-C3-O4 0°; C2-C3-O4-C5 166°; C3-O4-C5-C6 3°; C5-C6-C7-C8 -31°; C2-C3-C10-C11 -92°,2.08
5,C1-C2-C3-O4 0°; C2-C3-O4-C5 166°; C3-O4-C5-C6 3°; C5-C6-C7-C8 29°; C2-C3-C10-C11 -92°,2.23

C=C[C@H](O/C=C\C1CC1)c1ccc([N+](=O)[O-])cc1:

conformer,shape,ΔE (kJ/mol)
1,C1-C2-C3-O4 -1°; C2-C3-O4-C5 170°; C3-O4-C5-C6 150°; C5-C6-C7-C8 148°; C2-C3-C10-C11 -90°,0.00
2,C1-C2-C3-O4 -121°; C2-C3-O4-C5 70°; C3-O4-C5-C6 -154°; C5-C6-C7-C8 -145°; C2-C3-C10-C11 134°,1.22
3,C1-C2-C3-O4 -124°; C2-C3-O4-C5 68°; C3-O4-C5-C6 176°; C5-C6-C7-C8 -147°; C2-C3-C10-C11 -66°,1.25
4,C1-C2-C3-O4 3°; C2-C3-O4-C5 172°; C3-O4-C5-C6 171°; C5-C6-C7-C8 -32°; C2-C3-C10-C11 -100°,6.09
5,C1-C2-C3-O4 -123°; C2-C3-O4-C5 71°; C3-O4-C5-C6 179°; C5-C6-C7-C8 -118°; C2-C3-C10-C11 -61°,6.67